Bonds broken and formed, calculated (isolated molecules, 298.15 K, bond dissociation enthalpies in kJ/mol, ±2 kJ/mol):

CC(CC(=O)O)[N+](=O)[O-] + S → CS + O=C(O)CC[N+](=O)[O-]: ΔH 32.5 kJ/mol
  broken: C-C in CC(CC(=O)O)[N+](=O)[O-] 377.3, S-H in S 380.5
  formed: C-S in CS 311.1, C-H in O=C(O)CC[N+](=O)[O-] 414.2

C=Cc1ccc2c(OC(C)=O)c[nH]c2c1 + [H][H] → CC(=O)Oc1c[nH]c2ccccc12 + C=C: ΔH -13.8 kJ/mol
  broken: C-C in C=Cc1ccc2c(OC(C)=O)c[nH]c2c1 485.5, H-H in [H][H] 435.4
  formed: C-H in CC(=O)Oc1c[nH]c2ccccc12 472.6, C-H in C=C 462.1